## Bond lengths and angles, calculated (isolated molecules, atoms numbered as in the SMILES, hydrogens last)

### O=S(=O)(Nc1ccccc1)[C@@H]1CC[C@H]2CCCC[C@@H]21

| bond | length (Å) |
| --- | --- |
| O1=S2 | 1.430 |
| S2=O3 | 1.426 |
| S2-N4 | 1.653 |
| N4-C5 | 1.420 |
| C5:C6 | 1.394 |
| C6:C7 | 1.390 |
| C7:C8 | 1.391 |
| C8:C9 | 1.390 |
| C9:C10 | 1.390 |
| S2-C11 | 1.782 |
| C11-C12 | 1.550 |
| C12-C13 | 1.537 |
| C13-C14 | 1.521 |
| C14-C15 | 1.517 |
| C15-C16 | 1.529 |
| C16-C17 | 1.528 |
| C17-C18 | 1.530 |
| C18-C19 | 1.522 |
| C10:C5 | 1.394 |
| C19-C11 | 1.547 |
| C19-C14 | 1.528 |
| N4-H20 | 1.010 |
| C6-H21 | 1.079 |
| C7-H22 | 1.081 |
| C8-H23 | 1.080 |
| C9-H24 | 1.081 |
| C10-H25 | 1.083 |
| C11-H26 | 1.090 |
| C12-H27 | 1.091 |
| C12-H28 | 1.088 |
| C13-H29 | 1.093 |
| C13-H30 | 1.089 |
| C14-H31 | 1.097 |
| C15-H32 | 1.096 |
| C15-H33 | 1.092 |
| C16-H34 | 1.091 |
| C16-H35 | 1.094 |
| C17-H36 | 1.091 |
| C17-H37 | 1.095 |
| C18-H38 | 1.092 |
| C18-H39 | 1.090 |
| C19-H40 | 1.098 |

| angle | value (degrees) |
| --- | --- |
| O1-S2-O3 | 121.1 |
| O1-S2-N4 | 104.6 |
| O1-S2-C11 | 109.7 |
| O3-S2-N4 | 107.7 |
| O3-S2-C11 | 107.9 |
| N4-S2-C11 | 104.6 |
| S2-N4-C5 | 121.7 |
| N4-C5-C6 | 120.8 |
| N4-C5-C10 | 119.2 |
| C6-C5-C10 | 120.0 |
| C5-C6-C7 | 119.3 |
| C6-C7-C8 | 120.9 |
| C7-C8-C9 | 119.5 |
| C8-C9-C10 | 120.1 |

### O=S(=O)(Nc1ccccc1)[C@@H]1CC[C@H]2CCCC[C@H]21

| bond | length (Å) |
| --- | --- |
| O1=S2 | 1.427 |
| S2=O3 | 1.430 |
| S2-N4 | 1.653 |
| N4-C5 | 1.417 |
| C5:C6 | 1.394 |
| C6:C7 | 1.390 |
| C7:C8 | 1.391 |
| C8:C9 | 1.390 |
| C9:C10 | 1.389 |
| S2-C11 | 1.777 |
| C11-C12 | 1.551 |
| C12-C13 | 1.533 |
| C13-C14 | 1.528 |
| C14-C15 | 1.525 |
| C15-C16 | 1.525 |
| C16-C17 | 1.524 |
| C17-C18 | 1.523 |
| C18-C19 | 1.530 |
| C10:C5 | 1.394 |
| C19-C11 | 1.540 |
| C19-C14 | 1.538 |
| N4-H20 | 1.010 |
| C6-H21 | 1.080 |
| C7-H22 | 1.081 |
| C8-H23 | 1.080 |
| C9-H24 | 1.081 |
| C10-H25 | 1.083 |
| C11-H26 | 1.091 |
| C12-H27 | 1.090 |
| C12-H28 | 1.087 |
| C13-H29 | 1.089 |
| C13-H30 | 1.091 |
| C14-H31 | 1.094 |
| C15-H32 | 1.092 |
| C15-H33 | 1.094 |
| C16-H34 | 1.094 |
| C16-H35 | 1.091 |
| C17-H36 | 1.095 |
| C17-H37 | 1.091 |
| C18-H38 | 1.092 |
| C18-H39 | 1.095 |
| C19-H40 | 1.093 |

| angle | value (degrees) |
| --- | --- |
| O1-S2-O3 | 120.9 |
| O1-S2-N4 | 108.3 |
| O1-S2-C11 | 107.3 |
| O3-S2-N4 | 104.4 |
| O3-S2-C11 | 109.6 |
| N4-S2-C11 | 105.3 |
| S2-N4-C5 | 122.4 |
| N4-C5-C6 | 121.2 |
| N4-C5-C10 | 118.8 |
| C6-C5-C10 | 120.0 |
| C5-C6-C7 | 119.3 |
| C6-C7-C8 | 120.9 |
| C7-C8-C9 | 119.4 |
| C8-C9-C10 | 120.2 |